Conformers, computed (isolated molecules, atoms numbered as in the SMILES, hydrogens last, from a machine-learned potential, ±0.1 kcal/mol)

C[C@@]1(CCO)Cc2cccnc2CO1

| conformer | shape | relative energy (kcal/mol) |
| --- | --- | --- |
| 1 | C1-C2-C3-C4 -165°; C2-C3-C4-O5 76°; C3-C4-O5-H22 -52°; hydrogen bond O5-H···O14 1.97 Å | 0.00 |
| 2 | C1-C2-C3-C4 -177°; C2-C3-C4-O5 -84°; C3-C4-O5-H22 180° | 2.12 |
| 3 | C1-C2-C3-C4 -56°; C2-C3-C4-O5 82°; C3-C4-O5-H22 -180° | 2.19 |
| 4 | C1-C2-C3-C4 -62°; C2-C3-C4-O5 85°; C3-C4-O5-H22 -178° | 2.42 |
| 5 | C1-C2-C3-C4 63°; C2-C3-C4-O5 72°; C3-C4-O5-H22 59° | 2.48 |

C[C@@]1(CCO)NCC[C@@H](C#C[N+](=O)[O-])[C@@H]1O

| conformer | shape | relative energy (kcal/mol) |
| --- | --- | --- |
| 1 | C1-C2-C3-C4 50°; C2-C3-C4-O5 59°; C3-C4-O5-H24 71°; C9-C15-O16-H32 67°; C1 on C2 equatorial; C3 on C2 axial; C10 on C9 equatorial; O16 on C15 equatorial | 0.00 |
| 2 | C1-C2-C3-C4 53°; C2-C3-C4-O5 61°; C3-C4-O5-H24 68°; C9-C15-O16-H32 -84°; C1 on C2 axial; C3 on C2 equatorial; C10 on C9 axial; O16 on C15 axial; hydrogen bond N6-H···O5 2.16 Å; hydrogen bond O16-H···N6 2.25 Å | 0.46 |
| 3 | C1-C2-C3-C4 83°; C2-C3-C4-O5 -58°; C3-C4-O5-H24 -174°; C9-C15-O16-H32 66°; C1 on C2 equatorial; C3 on C2 axial; C10 on C9 equatorial; O16 on C15 equatorial | 0.99 |
| 4 | C1-C2-C3-C4 -69°; C2-C3-C4-O5 174°; C3-C4-O5-H24 175°; C9-C15-O16-H32 -86°; C1 on C2 axial; C3 on C2 equatorial; C10 on C9 axial; O16 on C15 axial; hydrogen bond O16-H···N6 2.30 Å | 1.60 |
| 5 | C1-C2-C3-C4 -59°; C2-C3-C4-O5 174°; C3-C4-O5-H24 -65°; C9-C15-O16-H32 65°; C1 on C2 equatorial; C3 on C2 axial; C10 on C9 equatorial; O16 on C15 equatorial | 2.22 |